**Computed enthalpies of homolysis of CCCOP(=O)(O)O (gas phase, 298.15 K, machine-learned potential, ±0.5 kcal/mol)**

bond: radicals formed | enthalpy of homolysis (kcal/mol)
C-C: [CH2]C (ethyl radical) + [CH2]OP(=O)(O)O | 90.6
C-C: [CH3] (methyl radical) + [CH2]COP(=O)(O)O | 91.1
C-O: [CH2]CC + [O]P(=O)(O)O | 94.0
C-H: CC[CH]OP(=O)(O)O + [H] (hydrogen atom) | 98.8
C-H: C[CH]COP(=O)(O)O + [H] (hydrogen atom) | 100.0
C-H: [CH2]CCOP(=O)(O)O + [H] (hydrogen atom) | 101.9
O-P: CCC[O] + O=[P](O)O | 113.2
O-H: CCCOP([O])(=O)O + [H] (hydrogen atom) | 114.3
O-P: CCCO[P](=O)O + [OH] (hydroxyl radical) | 123.5